**Vibrations (computed, isolated molecules, harmonic)**

O=C(Cc1ccc2ccccc2n1)c1ccc(B(O)O)cc1, C17H14BNO3

Frequencies (harmonic, cm-1): 15, 20, 25, 55, 69, 74, 109, 130, 175, 198, 212, 258, 266, 308, 400, 401, 402, 421, 424, 436, 469, 483, 491, 499, 529, 536, 566, 582, 616, 636, 641, 657, 667, 704, 743, 762, 779, 786, 794, 816, 848, 864, 880, 887, 901, 956, 976, 982, 989, 995, 999, 1003, 1015, 1027, 1035, 1037, 1052, 1125, 1133, 1134, 1159, 1164, 1169, 1218, 1233, 1238, 1280, 1300, 1305, 1314, 1343, 1346, 1382, 1386, 1412, 1412, 1443, 1462, 1481, 1505, 1546, 1549, 1606, 1610, 1645, 1658, 1667, 1734, 3074, 3139, 3150, 3177, 3179, 3189, 3192, 3196, 3200, 3202, 3210, 3210, 3860, 3896
Zero-point energy: 7.590 eV
Entropy at 298.15 K (vibrations below 60 cm^-1 counted as 60): 577.4 J/(mol K)
Rotational constants (GHz): 0.433, 0.152, 0.123

O=C(Cc1ccc2ccnnc2c1)N[C@@H]1CCOO1, C13H13N3O3

Frequencies (harmonic, cm-1): 3, 21, 34, 40, 70, 82, 131, 179, 184, 242, 259, 292, 347, 392, 396, 426, 455, 477, 486, 523, 538, 570, 615, 651, 665, 674, 717, 768, 792, 798, 809, 823, 838, 861, 876, 905, 914, 941, 949, 962, 979, 988, 990, 999, 1009, 1037, 1046, 1092, 1115, 1144, 1162, 1180, 1189, 1207, 1245, 1252, 1276, 1282, 1293, 1303, 1312, 1316, 1319, 1373, 1384, 1435, 1436, 1472, 1484, 1499, 1516, 1532, 1547, 1589, 1627, 1676, 1758, 3060, 3065, 3090, 3126, 3130, 3145, 3153, 3179, 3188, 3188, 3194, 3212, 3631
Zero-point energy: 6.827 eV
Entropy at 298.15 K (vibrations below 60 cm^-1 counted as 60): 535.9 J/(mol K)
Rotational constants (GHz): 0.737, 0.178, 0.160

O=C(Cc1cccc([C@@H](O)c2ccnnc2)c1F)C1CCCCC1, C19H21FN2O2

Frequencies (harmonic, cm-1): 13, 20, 31, 35, 52, 72, 85, 117, 137, 154, 160, 193, 223, 243, 264, 275, 300, 311, 342, 354, 376, 392, 397, 405, 421, 446, 474, 500, 513, 541, 552, 564, 601, 617, 664, 687, 710, 713, 755, 769, 781, 800, 819, 831, 842, 860, 867, 886, 897, 904, 928, 936, 947, 963, 988, 994, 1003, 1012, 1040, 1049, 1059, 1068, 1072, 1088, 1092, 1110, 1129, 1130, 1134, 1179, 1181, 1185, 1204, 1224, 1239, 1244, 1257, 1272, 1292, 1295, 1305, 1314, 1324, 1326, 1344, 1353, 1358, 1371, 1386, 1389, 1391, 1403, 1405, 1435, 1457, 1478, 1483, 1493, 1496, 1504, 1510, 1513, 1516, 1597, 1632, 1641, 1674, 1762, 2999, 3009, 3019, 3032, 3038, 3045, 3051, 3066, 3078, 3079, 3085, 3092, 3098, 3103, 3180, 3186, 3186, 3190, 3199, 3209, 3813
Zero-point energy: 10.098 eV
Entropy at 298.15 K (vibrations below 60 cm^-1 counted as 60): 626.9 J/(mol K)
Rotational constants (GHz): 0.326, 0.179, 0.137

O=C(Cc1cccc(Cl)c1)[C@@H]1CCc2sncc21, C14H12ClNOS

Frequencies (harmonic, cm-1): 27, 40, 44, 81, 92, 111, 183, 194, 202, 212, 245, 291, 359, 368, 402, 423, 443, 487, 498, 515, 543, 565, 608, 644, 688, 697, 718, 745, 765, 795, 823, 841, 868, 886, 892, 900, 922, 933, 957, 998, 1013, 1015, 1032, 1043, 1103, 1120, 1130, 1183, 1186, 1194, 1209, 1224, 1245, 1262, 1280, 1290, 1310, 1325, 1331, 1338, 1340, 1374, 1464, 1464, 1474, 1491, 1508, 1514, 1569, 1623, 1643, 1759, 3045, 3060, 3067, 3089, 3096, 3117, 3121, 3183, 3192, 3199, 3200, 3218
Zero-point energy: 6.239 eV
Entropy at 298.15 K (vibrations below 60 cm^-1 counted as 60): 522.4 J/(mol K)
Rotational constants (GHz): 0.511, 0.343, 0.251

O=C(Cc1cccc(NO)n1)[C@@H]1CCCc2ncsc2C1, C15H17N3O2S

Frequencies (harmonic, cm-1): 17, 30, 52, 59, 75, 87, 113, 124, 175, 182, 205, 227, 243, 277, 293, 332, 344, 363, 369, 387, 412, 446, 470, 485, 502, 519, 556, 578, 606, 630, 666, 686, 709, 726, 738, 762, 798, 802, 822, 837, 845, 864, 880, 897, 903, 915, 952, 969, 989, 1005, 1008, 1024, 1072, 1079, 1090, 1106, 1123, 1144, 1164, 1171, 1186, 1196, 1243, 1253, 1255, 1269, 1289, 1308, 1311, 1324, 1342, 1346, 1353, 1370, 1389, 1404, 1406, 1423, 1431, 1450, 1467, 1478, 1484, 1490, 1495, 1498, 1512, 1587, 1629, 1650, 1759, 3018, 3020, 3029, 3033, 3041, 3062, 3076, 3085, 3105, 3106, 3128, 3191, 3207, 3230, 3239, 3512, 3824
Zero-point energy: 8.332 eV
Entropy at 298.15 K (vibrations below 60 cm^-1 counted as 60): 584.4 J/(mol K)
Rotational constants (GHz): 0.345, 0.265, 0.176

O=C(Cc1cccc(O)c1)c1cc2cnccc2c2ncncc12, C19H13N3O2

Frequencies (harmonic, cm-1): 18, 19, 44, 70, 90, 96, 124, 153, 193, 233, 238, 248, 250, 282, 332, 368, 369, 405, 407, 433, 438, 453, 489, 493, 520, 538, 557, 569, 593, 609, 630, 663, 678, 704, 733, 745, 759, 789, 807, 819, 830, 869, 882, 889, 900, 916, 942, 955, 960, 971, 988, 990, 1006, 1015, 1017, 1059, 1069, 1098, 1107, 1156, 1171, 1176, 1185, 1199, 1206, 1232, 1250, 1264, 1284, 1296, 1326, 1332, 1344, 1350, 1365, 1375, 1410, 1438, 1456, 1469, 1482, 1494, 1507, 1531, 1542, 1605, 1617, 1634, 1651, 1656, 1662, 1726, 3064, 3120, 3152, 3160, 3175, 3188, 3192, 3193, 3196, 3214, 3224, 3235, 3838
Zero-point energy: 7.673 eV
Entropy at 298.15 K (vibrations below 60 cm^-1 counted as 60): 574.2 J/(mol K)
Rotational constants (GHz): 0.363, 0.165, 0.127